Calculated positions (Å), a relaxed molecule. Atoms in the order of the SMILES, hydrogens last

## O/N=C(\CCl)CC(F)F

Bonds of each atom but hydrogen, with their lengths:
O1: N2 1.396, H10 0.959
N2: O1 1.396, C3 1.280
C3: N2 1.280, C4 1.496, C6 1.500
C4: C3 1.496, Cl5 1.790, H11 1.086, H12 1.082
Cl5: C4 1.790
C6: C3 1.500, C7 1.507, H13 1.087, H14 1.090
C7: C6 1.507, F8 1.364, F9 1.355, H15 1.089
F8: C7 1.364
F9: C7 1.355

Angles: O1–N2–C3 113°, N2–C3–C4 125°, N2–C3–C6 116°, C4–C3–C6 119°, C3–C4–Cl5 109°, C3–C6–C7 112°, C6–C7–F8 110°, C6–C7–F9 110°, F8–C7–F9 107°

N2=C3 Z: O1 and C4 on the same side

{"atoms": ["O", "N", "C", "C", "Cl", "C", "C", "F", "F", "H", "H", "H", "H", "H", "H"],
 "positions": [[-2.355, 1.18, -0.56], [-1.048, 1.318, -0.09], [-0.495, 0.193, 0.169], [-1.159, -1.138, 0.013], [-1.507, -1.809, 1.636], [0.918, 0.259, 0.668], [1.914, 0.13, -0.456], [1.762, -1.069, -1.088], [3.174, 0.155, 0.043], [-2.629, 2.093, -0.666], [-0.496, -1.841, -0.482], [-2.1, -1.057, -0.514], [1.088, 1.216, 1.155], [1.106, -0.541, 1.384], [1.826, 0.913, -1.208]]}